Conformers (computed, isolated molecules, atoms numbered as in the SMILES, hydrogens last, ±0.004 eV)

**CC(=O)NCCC#N**

conformer,shape,energy above the lowest (eV)
1,C1-C2-N4-C5 174°; C2-N4-C5-C6 -73°; N4-C5-C6-C7 -61°,0.000
2,C1-C2-N4-C5 -176°; C2-N4-C5-C6 75°; N4-C5-C6-C7 60°,0.006
3,C1-C2-N4-C5 177°; C2-N4-C5-C6 75°; N4-C5-C6-C7 178°,0.061
4,C1-C2-N4-C5 175°; C2-N4-C5-C6 -154°; N4-C5-C6-C7 58°,0.145

**C=CCCSC(=O)CO**

conformer,shape,energy above the lowest (eV)
1,C1-C2-C3-C4 115°; C2-C3-C4-S5 177°; C3-C4-S5-C6 -80°; C4-S5-C6-O7 -1°; S5-C6-C8-O9 -180°; hydrogen bond O9-H···O7 2.05 Å,0.000
2,C1-C2-C3-C4 113°; C2-C3-C4-S5 177°; C3-C4-S5-C6 80°; C4-S5-C6-O7 3°; S5-C6-C8-O9 -173°; hydrogen bond O9-H···O7 2.06 Å,0.006
3,C1-C2-C3-C4 119°; C2-C3-C4-S5 -65°; C3-C4-S5-C6 -81°; C4-S5-C6-O7 -1°; S5-C6-C8-O9 177°; hydrogen bond O9-H···O7 2.05 Å,0.012
4,C1-C2-C3-C4 117°; C2-C3-C4-S5 64°; C3-C4-S5-C6 81°; C4-S5-C6-O7 -1°; S5-C6-C8-O9 177°; hydrogen bond O9-H···O7 2.05 Å,0.015
5,C1-C2-C3-C4 -123°; C2-C3-C4-S5 63°; C3-C4-S5-C6 173°; C4-S5-C6-O7 1°; S5-C6-C8-O9 -179°; hydrogen bond O9-H···O7 2.04 Å,0.047

**C#CC/C=C/c1cccc(CC(C)=O)c1**

conformer,shape,energy above the lowest (eV)
1,C2-C3-C4-C5 -1°; C4-C5-C6-C7 -168°; C9-C10-C11-C12 114°; C10-C11-C12-C13 -78°,0.000
2,C2-C3-C4-C5 1°; C4-C5-C6-C7 171°; C9-C10-C11-C12 -116°; C10-C11-C12-C13 74°,0.001
3,C2-C3-C4-C5 -1°; C4-C5-C6-C7 -8°; C9-C10-C11-C12 66°; C10-C11-C12-C13 72°,0.010
4,C2-C3-C4-C5 -1°; C4-C5-C6-C7 0°; C9-C10-C11-C12 70°; C10-C11-C12-C13 73°,0.010
5,C2-C3-C4-C5 0°; C4-C5-C6-C7 0°; C9-C10-C11-C12 113°; C10-C11-C12-C13 -74°,0.011